# Calculated heats of reaction (gas phase, 298.15 K, ±0.5 to 1 kcal/mol)

reaction	type	reaction enthalpy (kcal/mol)
CN(CO)C(=O)CS(C)(=O)=O + ClCl (chlorine) = CS(=O)(=O)CC(=O)N(CO)CCl + Cl (hydrogen chloride)	chlorination of a saturated carbon	-28.6
CN(CO)C(=O)CS(C)(=O)=O + C (methane) = CC(=O)N(C)CO + CS(C)(=O)=O (dimethyl sulfone)	exchange of groups with methane	4.3
CN(CO)C(=O)CS(C)(=O)=O + ClCl (chlorine) = CN(C(=O)CS(C)(=O)=O)C(O)Cl + Cl (hydrogen chloride)	chlorination of a saturated carbon	-28.9
CN(CO)C(=O)CS(C)(=O)=O = CN(C=O)C(=O)CS(C)(=O)=O + [H][H] (hydrogen)	loss of hydrogen from the alcohol	12.8
CC(C)c1ccc(C(C)C)nc1 + ClCl (chlorine) = CC(C)c1ccc(C(C)CCl)nc1 + Cl (hydrogen chloride)	chlorination of a saturated carbon	-29.5
CC(C)c1ccc(C(C)C)nc1 + ClCl (chlorine) = CC(C)c1ccc(C(C)CCl)cn1 + Cl (hydrogen chloride)	chlorination of a saturated carbon	-28.3
CC(C)c1ccc(C(C)C)nc1 + ClCl (chlorine) = CC(C)c1cc(Cl)c(C(C)C)cn1 + Cl (hydrogen chloride)	chlorination of the aromatic ring	-29.4
CC(C)c1ccc(C(C)C)nc1 + ClCl (chlorine) = CC(C)c1cnc(C(C)C)c(Cl)c1 + Cl (hydrogen chloride)	chlorination of the aromatic ring	-28.7
CC(=O)NC(=O)CC(=O)c1ccc(N)cc1 + ClCl (chlorine) = CC(=O)NC(=O)C(Cl)C(=O)c1ccc(N)cc1 + Cl (hydrogen chloride)	chlorination of a saturated carbon	-22.8
CC(=O)NC(=O)CC(=O)c1ccc(N)cc1 + CN (methylamine) = CN=C(CC(=O)NC(C)=O)c1ccc(N)cc1 + O (water)	imine formation with methylamine	0.4
CC(=O)NC(=O)CC(=O)c1ccc(N)cc1 + [H][H] (hydrogen) = CC(=O)NC(=O)CC(O)c1ccc(N)cc1	hydrogenation of the C=O bond	-11.6
CC(=O)NC(=O)CC(=O)c1ccc(N)cc1 + C (methane) = CC(=O)NC(C)=O + CC(=O)c1ccc(N)cc1	exchange of groups with methane	2.6
OB(O)Nc1c[nH]nn1 + O[N+](=O)[O-] (nitric acid) = O=[N+]([O-])c1[nH]nnc1NB(O)O + O (water)	nitration of the aromatic ring with nitric acid	-27.2
OB(O)Nc1c[nH]nn1 + ClCl (chlorine) = OB(O)Nc1nn[nH]c1Cl + Cl (hydrogen chloride)	chlorination of the aromatic ring	-16.7
ON=Cc1ncc(C(F)F)c2onnc12 + ClCl (chlorine) = ON=Cc1nc(Cl)c(C(F)F)c2onnc12 + Cl (hydrogen chloride)	chlorination of the aromatic ring	-27.4
ON=Cc1ncc(C(F)F)c2onnc12 + [H][H] (hydrogen) = ONCc1ncc(C(F)F)c2onnc12	hydrogenation of the C=N bond	-15.7
ON=Cc1ncc(C(F)F)c2onnc12 + C (methane) = C=NO + Cc1ncc(C(F)F)c2onnc12	exchange of groups with methane	4.0
ON=Cc1ncc(C(F)F)c2onnc12 + ClCl (chlorine) = ON=Cc1ncc(C(F)(F)Cl)c2onnc12 + Cl (hydrogen chloride)	chlorination of a saturated carbon	-27.3
O=C1CCC(CF)N1 + ClCl (chlorine) = O=C1CCC(Cl)(CF)N1 + Cl (hydrogen chloride)	chlorination of a saturated carbon	-32.8
O=C1CCC(CF)N1 + ClCl (chlorine) = O=C1CCC(C(F)Cl)N1 + Cl (hydrogen chloride)	chlorination of a saturated carbon	-31.0
O=C1CCC(CF)N1 + C (methane) = CC1CCC(=O)N1 + CF (fluoromethane)	exchange of groups with methane	5.2
COCSC(=O)CN + OO (hydrogen peroxide) = COCS(=O)C(=O)CN + O (water)	oxidation of the sulfur atom with hydrogen peroxide	-37.7
COCSC(=O)CN + ClCl (chlorine) = COC(Cl)SC(=O)CN + Cl (hydrogen chloride)	chlorination of a saturated carbon	-28.2
COCSC(=O)CN + C (methane) = CCN (ethylamine) + COCSC=O	exchange of groups with methane	10.2
COCSC(=O)CN + ClCl (chlorine) = NCC(=O)SCOCCl + Cl (hydrogen chloride)	chlorination of a saturated carbon	-30.2
O=C1CCC(Br)O1 + Cl (hydrogen chloride) = O=C1CCC(Cl)O1 + Br (hydrogen bromide)	exchange of bromine for chlorine	1.2
O=C1CCC(Br)O1 = O=C1CC=CO1 + Br (hydrogen bromide)	loss of hydrogen bromide	16.7
O=C1CCC(Br)O1 + ClCl (chlorine) = O=C1CCC(Cl)(Br)O1 + Cl (hydrogen chloride)	chlorination of a saturated carbon	-25.6
O=C1CCC(Br)O1 + ClCl (chlorine) = O=C1OC(Br)CC1Cl + Cl (hydrogen chloride)	chlorination of a saturated carbon	-24.1
O=C1OCC1CO + C (methane) = CC1COC1=O + CO (methanol)	exchange of groups with methane	6.1
O=C1OCC1CO = O=CC1COC1=O + [H][H] (hydrogen)	loss of hydrogen from the alcohol	20.2
O=C1OCC1CO + ClCl (chlorine) = O=C1OCC1C(O)Cl + Cl (hydrogen chloride)	chlorination of a saturated carbon	-32.4
O=C1OCC1CO + ClCl (chlorine) = O=C1OC(Cl)C1CO + Cl (hydrogen chloride)	chlorination of a saturated carbon	-29.9
C=CCC1CCC(Oc2ccccc2)CC1 + ClCl (chlorine) = C=CCC1CCC(Oc2ccccc2Cl)CC1 + Cl (hydrogen chloride)	chlorination of the aromatic ring	-27.4
C=CCC1CCC(Oc2ccccc2)CC1 + C (methane) = C=CC (propene) + CC1CCC(Oc2ccccc2)CC1	exchange of groups with methane	2.5
C=CCC1CCC(Oc2ccccc2)CC1 + O (water) = OCCCC1CCC(Oc2ccccc2)CC1	addition of water to the C=C bond	-7.6
C=CCC1CCC(Oc2ccccc2)CC1 + Cl (hydrogen chloride) = CC(Cl)CC1CCC(Oc2ccccc2)CC1	addition of hydrogen chloride to the C=C bond	-15.4
C#Cc1ccnc(F)n1 + O[N+](=O)[O-] (nitric acid) = C#Cc1cc([N+](=O)[O-])nc(F)n1 + O (water)	nitration of the aromatic ring with nitric acid	-24.2
C#Cc1ccnc(F)n1 + ClCl (chlorine) = C#Cc1nc(F)ncc1Cl + Cl (hydrogen chloride)	chlorination of the aromatic ring	-25.7
C#Cc1ccnc(F)n1 + [H][H] (hydrogen) = C=Cc1ccnc(F)n1	hydrogenation of the C#C bond to C=C	-45.8
COC(=O)C1CCN(Cc2ccccc2)CC1 + O (water) = CO (methanol) + O=C(O)C1CCN(Cc2ccccc2)CC1	hydrolysis of the C(=O)-O bond	4.9
COC(=O)C1CCN(Cc2ccccc2)CC1 + C (methane) = CC1CCN(Cc2ccccc2)CC1 + COC=O (methyl formate)	exchange of groups with methane	8.6
COC(=O)C1CCN(Cc2ccccc2)CC1 + O[N+](=O)[O-] (nitric acid) = COC(=O)C1CCN(Cc2ccc([N+](=O)[O-])cc2)CC1 + O (water)	nitration of the aromatic ring with nitric acid	-31.0
COC(=O)C1CCN(Cc2ccccc2)CC1 + O[N+](=O)[O-] (nitric acid) = COC(=O)C1CCN(Cc2ccccc2[N+](=O)[O-])CC1 + O (water)	nitration of the aromatic ring with nitric acid	-28.8